# Bond dissociation enthalpy by substituent (computed, isolated molecules, 298.15 K, from a machine-learned potential, ±2 kJ/mol)

substituent      molecule                            product                                    bond dissociation enthalpy (kJ/mol)
4-methoxyphenyl  COc1ccc(C(O)C(=O)C[Si](C)(C)C)cc1   COc1ccc([CH]C(=O)C[Si](C)(C)C)cc1 + [OH]   339.1
4-fluorophenyl   C[Si](C)(C)CC(=O)C(O)c1ccc(F)cc1    C[Si](C)(C)CC(=O)[CH]c1ccc(F)cc1 + [OH]    340.0
4-cyanophenyl    C[Si](C)(C)CC(=O)C(O)c1ccc(C#N)cc1  C[Si](C)(C)CC(=O)[CH]c1ccc(C#N)cc1 + [OH]  342.8
carboxy          C[Si](C)(C)CC(=O)C(O)C(=O)O         C[Si](C)(C)CC(=O)[CH]C(=O)O + [OH]         372.2
H                C[Si](C)(C)CC(=O)CO                 [CH2]C(=O)C[Si](C)(C)C + [OH]              382.1
methylsulfonyl   C[Si](C)(C)CC(=O)C(O)S(C)(=O)=O     C[Si](C)(C)CC(=O)[CH]S(C)(=O)=O + [OH]     397.2

substituent      molecule               product                         bond dissociation enthalpy (kJ/mol)
aminomethyl      COC(=O)NCCN            [CH3] + NCCNC([O])=O            362.8
dimethylamino    COC(=O)NCN(C)C         [CH3] + CN(C)CNC([O])=O         363.3
tert-butyl       COC(=O)NCC(C)(C)C      [CH3] + CC(C)(C)CNC([O])=O      364.2
ethyl            CCCNC(=O)OC            CCCNC([O])=O + [CH3]            364.5
isopropyl        COC(=O)NCC(C)C         [CH3] + CC(C)CNC([O])=O         364.6
cyclopropyl      COC(=O)NCC1CC1         [CH3] + [O]C(=O)NCC1CC1         364.8
H                CNC(=O)OC              CNC([O])=O + [CH3]              365.3
methyl           CCNC(=O)OC             CCNC([O])=O + [CH3]             365.4
benzyl           COC(=O)NCCc1ccccc1     [CH3] + [O]C(=O)NCCc1ccccc1     365.5
vinyl            C=CCNC(=O)OC           C=CCNC([O])=O + [CH3]           365.6
phenyl           COC(=O)NCc1ccccc1      [CH3] + [O]C(=O)NCc1ccccc1      366.4
acetyl           COC(=O)NCC(C)=O        [CH3] + CC(=O)CNC([O])=O        366.9
methoxy          COCNC(=O)OC            COCNC([O])=O + [CH3]            367.5
hydroxymethyl    COC(=O)NCCO            [CH3] + [O]C(=O)NCCO            367.6
methoxycarbonyl  COC(=O)CNC(=O)OC       COC(=O)CNC([O])=O + [CH3]       367.7
methylthio       COC(=O)NCSC            [CH3] + CSCNC([O])=O            367.9
amino            COC(=O)NCN             [CH3] + NCNC([O])=O             368.1
ethynyl          C#CCNC(=O)OC           C#CCNC([O])=O + [CH3]           368.3
formyl           COC(=O)NCC=O           [CH3] + [O]C(=O)NCC=O           368.5
carboxy          COC(=O)NCC(=O)O        [CH3] + [O]C(=O)NCC(=O)O        369.0
carbamoyl        COC(=O)NCC(N)=O        [CH3] + NC(=O)CNC([O])=O        369.4
acetoxy          COC(=O)NCOC(C)=O       [CH3] + CC(=O)OCNC([O])=O       369.5
acetamido        COC(=O)NCNC(C)=O       [CH3] + CC(=O)NCNC([O])=O       369.5
mercapto         COC(=O)NCS             [CH3] + [O]C(=O)NCS             371.7
fluoro           COC(=O)NCF             [CH3] + [O]C(=O)NCF             372.2
hydroxy          COC(=O)NCO             [CH3] + [O]C(=O)NCO             372.3
trifluoromethyl  COC(=O)NCC(F)(F)F      [CH3] + [O]C(=O)NCC(F)(F)F      372.7
chloro           COC(=O)NCCl            [CH3] + [O]C(=O)NCCl            373.5
bromo            COC(=O)NCBr            [CH3] + [O]C(=O)NCBr            374.3
methylsulfonyl   COC(=O)NCS(C)(=O)=O    [CH3] + CS(=O)(=O)CNC([O])=O    374.9
cyano            COC(=O)NCC#N           [CH3] + N#CCNC([O])=O           375.4
nitro            COC(=O)NC[N+](=O)[O-]  [CH3] + [O]C(=O)NC[N+](=O)[O-]  378.8

substituent      molecule                         product                                  bond dissociation enthalpy (kJ/mol)
4-nitrophenyl    C#CCC(O)Cc1ccc([N+](=O)[O-])cc1  C#CC[CH]O + [CH2]c1ccc([N+](=O)[O-])cc1  316.3
ethynyl          C#CCC(O)CC#C                     C#C[CH2] + C#CC[CH]O                     323.3
dimethylamino    C#CCC(O)CN(C)C                   C#CC[CH]O + [CH2]N(C)C                   339.0
cyano            C#CCC(O)CC#N                     C#CC[CH]O + [CH2]C#N                     339.5
mercapto         C#CCC(O)CS                       C#CC[CH]O + [CH2]S                       345.5
acetamido        C#CCC(O)CNC(C)=O                 C#CC[CH]O + [CH2]NC(C)=O                 350.8
methoxy          C#CCC(O)COC                      C#CC[CH]O + [CH2]OC                      357.0
carboxy          C#CCC(O)CC(=O)O                  C#CC[CH]O + [CH2]C(=O)O                  358.8
methoxycarbonyl  C#CCC(O)CC(=O)OC                 C#CC[CH]O + [CH2]C(=O)OC                 359.8
tert-butyl       C#CCC(O)CC(C)(C)C                C#CC[CH]O + [CH2]C(C)(C)C                361.8
acetoxy          C#CCC(O)COC(C)=O                 C#CC[CH]O + [CH2]OC(C)=O                 367.1
allyl            C#CCC(O)CCC=C                    C#CC[CH]O + [CH2]CC=C                    369.1
H                C#CCC(C)O                        C#CC[CH]O + [CH3]                        369.6
nitro            C#CCC(O)C[N+](=O)[O-]            C#CC[CH]O + [CH2][N+](=O)[O-]            370.7
trifluoromethyl  C#CCC(O)CC(F)(F)F                C#CC[CH]O + [CH2]C(F)(F)F                375.7